Proton affinities, calculated (gas phase, 298.15 K, machine-learned potential, ±2 kJ/mol)

**c1cncc(-c2ccncc2)c1**

{"ion_formed": "c1cncc(-c2cc[nH+]cc2)c1", "atom": "N", "proton_affinity_kj_per_mol": 940.8}
{"ion_formed": "c1c[nH+]cc(-c2ccncc2)c1", "atom": "N", "proton_affinity_kj_per_mol": 925.8}

**c1cncc(C2CC2)c1**

{"ion_formed": "c1c[nH+]cc(C2CC2)c1", "atom": "N", "proton_affinity_kj_per_mol": 951.5}

**c1cncc(C2CCC2)c1**

{"ion_formed": "c1c[nH+]cc(C2CCC2)c1", "atom": "N", "proton_affinity_kj_per_mol": 952.0}

**c1cncc(C2CO2)c1**

{"ion_formed": "c1c[nH+]cc(C2CO2)c1", "atom": "N", "proton_affinity_kj_per_mol": 935.1}